**Computed bond dissociation enthalpies (isolated molecules, 298.15 K, from a machine-learned potential, ±0.02 eV)**

NC(=O)NC1CO1:

bond: radicals formed | bond dissociation enthalpy (eV)
- N-H: [NH]C(=O)NC1CO1 + [H] (hydrogen atom) | 4.728
- C-H: NC(=O)NC1[CH]O1 + [H] (hydrogen atom) | 4.447
- N-H: NC(=O)[N]C1CO1 + [H] (hydrogen atom) | 4.429
- C-H: NC(=O)N[C]1CO1 + [H] (hydrogen atom) | 4.373
- C-N: [NH]C(N)=O + [CH]1CO1 | 4.339
- C-N: [NH2] (amino radical) + O=[C]NC1CO1 | 4.264
- C-N: N[C]=O + [NH]C1CO1 | 3.961

NC(=O)NCC(=O)O:

- O-H: NC(=O)NCC([O])=O + [H] (hydrogen atom) | 4.823
- C-O: NC(=O)NC[C]=O + [OH] (hydroxyl radical) | 4.778
- N-H: [NH]C(=O)NCC(=O)O + [H] (hydrogen atom) | 4.699
- N-H: NC(=O)[N]CC(=O)O + [H] (hydrogen atom) | 4.540
- C-N: [NH2] (amino radical) + O=[C]NCC(=O)O | 4.234
- C-N: N[C]=O + [NH]CC(=O)O | 4.106
- C-N: [NH]C(N)=O + [CH2]C(=O)O | 3.811
- C-C: [CH2]NC(N)=O + O=[C]O | 3.754
- C-H: NC(=O)N[CH]C(=O)O + [H] (hydrogen atom) | 3.609